Electron affinities of radicals (computed, isolated molecules, 298.15 K, ±3 kJ/mol)

| radical | anion | electron affinity (kJ/mol) |
| --- | --- | --- |
| CC(C)C[N]C(=O)c1cccc(C2CC2)c1 | CC(C)C[N-]C(=O)c1cccc(C2CC2)c1 | 281 |
| CC(C)C[N]C(=O)c1cccc(C(C)(C)C)c1 | CC(C)C[N-]C(=O)c1cccc(C(C)(C)C)c1 | 283 |
| CC(C)C[N]C(=O)c1cccc(C(F)(F)F)c1 | CC(C)C[N-]C(=O)c1cccc(C(F)(F)F)c1 | 311 |